Computed bond lengths and angles (isolated molecules, atoms numbered as in the SMILES, hydrogens last)

**CS(=O)(=O)[C@@H]1CC(=O)N1**

bond: length (Å)
C1-S2: 1.766
S2=O3: 1.433
S2=O4: 1.435
S2-C5: 1.789
C5-C6: 1.545
C6-C7: 1.540
C7=O8: 1.196
C7-N9: 1.379
N9-C5: 1.447
C1-H10: 1.085
C1-H11: 1.088
C1-H12: 1.086
C5-H13: 1.091
C6-H14: 1.085
C6-H15: 1.085
N9-H16: 1.007

angle: value (degrees)
C1-S2-O3: 108.9
C1-S2-O4: 107.7
C1-S2-C5: 105.2
O3-S2-O4: 120.7
O3-S2-C5: 107.1
O4-S2-C5: 106.1
S2-C5-C6: 117.9
S2-C5-N9: 113.9
C6-C5-N9: 88.3
C5-C6-C7: 85.3
C6-C7-O8: 136.2
C6-C7-N9: 91.0
O8-C7-N9: 132.7
C7-N9-C5: 95.4

**CS(=O)(=O)[C@@H]1NC(=O)[C@@H]1c1ccccc1**

bond: length (Å)
C1-S2: 1.764
S2=O3: 1.433
S2=O4: 1.436
S2-C5: 1.795
C5-N6: 1.446
N6-C7: 1.375
C7=O8: 1.199
C7-C9: 1.544
C9-C10: 1.501
C10:C11: 1.396
C11:C12: 1.389
C12:C13: 1.392
C13:C14: 1.389
C14:C15: 1.392
C9-C5: 1.566
C15:C10: 1.394
C1-H16: 1.085
C1-H17: 1.088
C1-H18: 1.087
C5-H19: 1.092
N6-H20: 1.007
C9-H21: 1.091
C11-H22: 1.081
C12-H23: 1.081
C13-H24: 1.081
C14-H25: 1.081
C15-H26: 1.081

angle: value (degrees)
C1-S2-O3: 109.6
C1-S2-O4: 107.4
C1-S2-C5: 107.5
O3-S2-O4: 120.2
O3-S2-C5: 107.2
O4-S2-C5: 104.2
S2-C5-N6: 113.5
S2-C5-C9: 123.7
N6-C5-C9: 88.1
C5-N6-C7: 95.7
N6-C7-O8: 132.5
N6-C7-C9: 91.7
O8-C7-C9: 135.8
C7-C9-C10: 118.4

**CS(=O)(=O)[C@@H]1NC(=O)[C@H]1c1ccccc1**

bond: length (Å)
C1-S2: 1.766
S2=O3: 1.434
S2=O4: 1.434
S2-C5: 1.786
C5-N6: 1.448
N6-C7: 1.378
C7=O8: 1.198
C7-C9: 1.545
C9-C10: 1.502
C10:C11: 1.396
C11:C12: 1.389
C12:C13: 1.392
C13:C14: 1.389
C14:C15: 1.392
C9-C5: 1.553
C15:C10: 1.393
C1-H16: 1.086
C1-H17: 1.085
C1-H18: 1.088
C5-H19: 1.091
N6-H20: 1.007
C9-H21: 1.090
C11-H22: 1.084
C12-H23: 1.081
C13-H24: 1.081
C14-H25: 1.081
C15-H26: 1.081

angle: value (degrees)
C1-S2-O3: 107.7
C1-S2-O4: 109.0
C1-S2-C5: 105.4
O3-S2-O4: 120.6
O3-S2-C5: 106.5
O4-S2-C5: 106.6
S2-C5-N6: 114.7
S2-C5-C9: 118.7
N6-C5-C9: 88.5
C5-N6-C7: 95.1
N6-C7-O8: 132.5
N6-C7-C9: 91.4
O8-C7-C9: 136.0
C7-C9-C10: 118.0

**C[S@@](=O)[C@@H]1C(=O)N[C@@H]1C1CC1**

bond: length (Å)
C1-S2: 1.797
S2=O3: 1.481
S2-C4: 1.807
C4-C5: 1.544
C5=O6: 1.202
C5-N7: 1.361
N7-C8: 1.468
C8-C9: 1.494
C9-C10: 1.502
C10-C11: 1.502
C8-C4: 1.559
C11-C9: 1.504
C1-H12: 1.088
C1-H13: 1.089
C1-H14: 1.087
C4-H15: 1.089
N7-H16: 1.007
C8-H17: 1.093
C9-H18: 1.080
C10-H19: 1.081
C10-H20: 1.078
C11-H21: 1.081
C11-H22: 1.079

angle: value (degrees)
C1-S2-O3: 106.7
C1-S2-C4: 94.8
O3-S2-C4: 107.4
S2-C4-C5: 114.9
S2-C4-C8: 116.1
C5-C4-C8: 85.9
C4-C5-O6: 135.2
C4-C5-N7: 90.9
O6-C5-N7: 133.9
C5-N7-C8: 96.7
N7-C8-C9: 116.0
N7-C8-C4: 86.5
C9-C8-C4: 119.4
C8-C9-C10: 117.7

**C[S@@](=O)[C@H]1C(=O)N[C@@H]1C1CC1**

bond: length (Å)
C1-S2: 1.792
S2=O3: 1.481
S2-C4: 1.799
C4-C5: 1.542
C5=O6: 1.203
C5-N7: 1.361
N7-C8: 1.472
C8-C9: 1.492
C9-C10: 1.504
C10-C11: 1.502
C8-C4: 1.549
C11-C9: 1.501
C1-H12: 1.089
C1-H13: 1.087
C1-H14: 1.090
C4-H15: 1.089
N7-H16: 1.007
C8-H17: 1.093
C9-H18: 1.082
C10-H19: 1.079
C10-H20: 1.080
C11-H21: 1.078
C11-H22: 1.080

angle: value (degrees)
C1-S2-O3: 107.9
C1-S2-C4: 95.0
O3-S2-C4: 106.6
S2-C4-C5: 114.1
S2-C4-C8: 113.5
C5-C4-C8: 86.0
C4-C5-O6: 135.1
C4-C5-N7: 91.1
O6-C5-N7: 133.9
C5-N7-C8: 96.1
N7-C8-C9: 116.1
N7-C8-C4: 86.8
C9-C8-C4: 116.8
C8-C9-C10: 118.7

**C[S@@](=O)[C@H]1C(=O)N[C@H]1C1CC1**

bond: length (Å)
C1-S2: 1.793
S2=O3: 1.481
S2-C4: 1.803
C4-C5: 1.544
C5=O6: 1.203
C5-N7: 1.360
N7-C8: 1.471
C8-C9: 1.493
C9-C10: 1.499
C10-C11: 1.501
C8-C4: 1.557
C11-C9: 1.506
C1-H12: 1.090
C1-H13: 1.087
C1-H14: 1.089
C4-H15: 1.089
N7-H16: 1.007
C8-H17: 1.092
C9-H18: 1.082
C10-H19: 1.080
C10-H20: 1.078
C11-H21: 1.081
C11-H22: 1.079

angle: value (degrees)
C1-S2-O3: 107.5
C1-S2-C4: 94.4
O3-S2-C4: 106.6
S2-C4-C5: 115.5
S2-C4-C8: 116.0
C5-C4-C8: 85.9
C4-C5-O6: 135.2
C4-C5-N7: 91.1
O6-C5-N7: 133.7
C5-N7-C8: 96.4
N7-C8-C9: 115.3
N7-C8-C4: 86.6
C9-C8-C4: 118.7
C8-C9-C10: 118.1